# Geometry and vibrations (calculated, gas phase, Å, at the energy minimum)

## O=C(C[C@@H]1CO1)[C@@H](O)c1ccc([N+](=O)[O-])cc1, C11H11NO5

Frequencies (harmonic, cm-1): 30, 38, 54, 59, 64, 80, 139, 161, 172, 257, 271, 315, 340, 350, 381, 419, 450, 466, 490, 524, 535, 585, 639, 661, 706, 735, 761, 787, 840, 852, 860, 871, 886, 907, 944, 961, 993, 1005, 1035, 1082, 1101, 1116, 1133, 1140, 1163, 1175, 1193, 1196, 1221, 1243, 1279, 1289, 1310, 1329, 1343, 1368, 1386, 1426, 1446, 1450, 1468, 1532, 1534, 1586, 1648, 1656, 1763, 3021, 3068, 3118, 3128, 3146, 3187, 3207, 3217, 3233, 3235, 3696
Zero-point energy: 133.6 kcal/mol
Entropy at 298.15 K (vibrations below 60 cm^-1 counted as 60): 528.0 J/(mol K)
Rotational constants (GHz): 0.809, 0.260, 0.217

28
C11H11NO5
C 2.52 -1.70 -0.72
O -0.12 -1.91 -2.68
H -0.62 -0.17 -3.45
H 2.98 -2.10 -1.62
C 0.31 -1.27 -1.75
H 1.15 1.19 0.59
C 0.15 0.26 -1.76
O -3.98 1.84 2.85
H 0.69 -1.50 0.35
C -0.61 0.72 -0.54
H 1.16 0.68 -1.71
C -0.63 1.55 1.73
H -2.53 0.36 -1.43
N -2.76 1.91 2.90
O 2.99 -0.40 -0.36
H -3.80 1.05 0.61
C -2.72 1.07 0.59
C -2.01 0.68 -0.54
C 3.36 -1.51 0.46
H -0.13 1.90 2.62
H 0.82 -2.99 -0.63
C 0.07 1.15 0.60
O -2.12 2.29 3.86
C -2.02 1.49 1.70
H 2.89 -1.53 1.44
H 4.40 -1.78 0.42
O -0.49 0.64 -2.94
C 1.04 -1.92 -0.60

## CC(=O)c1cccc(C(=O)CN)c1, C10H11NO2

Frequencies (harmonic, cm-1): 35, 46, 77, 113, 131, 160, 176, 207, 213, 304, 315, 368, 415, 431, 453, 504, 557, 603, 635, 664, 702, 746, 813, 820, 912, 939, 950, 966, 969, 1015, 1016, 1032, 1049, 1104, 1111, 1159, 1174, 1188, 1227, 1304, 1322, 1348, 1380, 1399, 1400, 1464, 1470, 1478, 1488, 1518, 1631, 1648, 1680, 1748, 1750, 3039, 3049, 3081, 3120, 3168, 3192, 3206, 3213, 3215, 3508, 3582
Zero-point energy: 121.1 kcal/mol
Entropy at 298.15 K (vibrations below 60 cm^-1 counted as 60): 469.1 J/(mol K)
Rotational constants (GHz): 1.740, 0.421, 0.341

24
C10H11NO2
H 2.86 0.51 -3.52
C 0.19 -0.35 -0.51
H -1.46 2.74 1.87
C 0.92 0.27 -1.66
C -0.20 0.47 0.55
H 1.46 0.80 -4.25
C -0.87 -0.05 1.64
H 1.98 -1.42 -2.42
H 0.20 -2.37 -1.26
H -0.99 -3.30 0.68
H -1.68 -1.81 2.55
O -1.88 0.32 3.74
H -1.36 2.75 3.65
C -1.30 0.81 2.79
H 0.04 1.52 0.48
C -0.77 -2.25 0.64
C -0.09 -1.72 -0.45
C -0.99 2.28 2.74
H 0.08 2.44 2.66
H 0.46 -1.12 -3.22
C 1.35 -0.62 -2.82
N 2.04 0.05 -3.89
C -1.15 -1.42 1.69
O 1.15 1.46 -1.68

## CO/C(Cc1ccco1)=N/Cc1ccc(F)cc1, C14H14FNO2

Frequencies (harmonic, cm-1): 6, 37, 44, 62, 70, 82, 135, 176, 202, 216, 245, 280, 313, 327, 340, 382, 417, 420, 466, 504, 550, 574, 607, 636, 643, 692, 706, 743, 762, 780, 812, 824, 834, 855, 861, 875, 900, 920, 950, 952, 978, 1030, 1032, 1035, 1059, 1102, 1106, 1121, 1174, 1175, 1184, 1193, 1215, 1229, 1242, 1259, 1265, 1280, 1300, 1310, 1319, 1367, 1378, 1423, 1446, 1470, 1480, 1490, 1506, 1510, 1550, 1551, 1644, 1645, 1660, 1731, 3012, 3055, 3057, 3067, 3117, 3136, 3169, 3170, 3202, 3213, 3215, 3253, 3267, 3294
Zero-point energy: 159.9 kcal/mol
Entropy at 298.15 K (vibrations below 60 cm^-1 counted as 60): 536.7 J/(mol K)
Rotational constants (GHz): 0.674, 0.314, 0.267

32
C14H14FNO2
C -0.38 1.63 1.02
H 4.15 -0.44 -1.28
C 0.74 -0.56 -1.18
C -1.70 1.79 0.36
H 1.63 -3.17 0.83
H -4.88 -1.18 0.47
H -0.53 -0.07 -2.81
H -4.19 -1.00 -1.17
H 2.74 1.86 2.00
H -3.30 -1.91 0.05
H -0.38 -2.00 -0.06
O -0.28 0.61 1.93
C 0.60 -1.66 -0.33
C 2.02 -0.13 -1.52
H -0.27 1.24 -1.67
C -2.22 0.49 -0.23
H 2.14 0.73 -2.17
C 2.98 -1.86 -0.19
H -2.45 2.15 1.06
C 1.00 0.63 2.40
C 1.72 -2.32 0.17
H -1.60 2.53 -0.43
O -3.38 0.14 0.36
C 1.71 1.62 1.82
H 1.01 3.11 0.27
H 1.24 -0.13 3.12
C -3.97 -1.07 -0.11
C 3.15 -0.77 -1.03
N -1.71 -0.24 -1.14
C 0.80 2.28 0.92
F 4.07 -2.48 0.30
C -0.46 0.17 -1.75

## NCc1cccc(NCC(=O)O)c1, C9H12N2O2

Frequencies (harmonic, cm-1): 42, 50, 58, 79, 142, 158, 202, 244, 269, 274, 349, 413, 455, 474, 532, 541, 565, 600, 619, 656, 665, 706, 760, 789, 854, 884, 888, 908, 965, 982, 1012, 1026, 1034, 1066, 1111, 1155, 1176, 1182, 1190, 1217, 1249, 1282, 1301, 1330, 1342, 1362, 1421, 1429, 1482, 1500, 1513, 1517, 1555, 1644, 1653, 1661, 1822, 2982, 2997, 3053, 3065, 3172, 3180, 3198, 3204, 3500, 3590, 3590, 3774
Zero-point energy: 129.6 kcal/mol
Entropy at 298.15 K (vibrations below 60 cm^-1 counted as 60): 470.2 J/(mol K)
Rotational constants (GHz): 1.377, 0.396, 0.313

25
C9H12N2O2
H -1.06 -0.11 2.02
H 0.45 -0.88 2.48
C 0.98 1.73 -2.07
O -0.63 -0.16 4.64
H -1.72 -3.27 -2.11
N -1.45 -2.38 -1.71
C -0.32 -1.81 -2.45
N 0.69 0.97 1.51
C 0.13 -0.51 -1.84
H 0.50 0.44 -3.73
C -0.16 0.72 3.74
C 0.61 0.82 0.13
H 1.37 2.80 -0.25
H -0.16 -1.20 0.16
C 1.02 1.87 -0.70
C 0.17 -0.37 -0.45
H -0.71 0.32 5.47
H -2.26 -1.77 -1.80
C -0.04 0.09 2.37
H -0.52 -1.64 -3.51
C 0.53 0.54 -2.65
O 0.09 1.86 4.00
H 0.50 -2.53 -2.39
H 0.70 1.92 1.84
H 1.30 2.55 -2.70

## CCO[C@@H]1CC[C@@H](C(=O)Oc2cccnc2/C=C/c2ncc[nH]2)O1, C17H19N3O4

Frequencies (harmonic, cm-1): 10, 22, 23, 37, 43, 58, 65, 79, 87, 104, 113, 118, 182, 191, 209, 231, 250, 259, 266, 297, 310, 352, 392, 427, 448, 484, 528, 538, 553, 559, 590, 608, 640, 649, 717, 727, 738, 756, 763, 778, 782, 816, 823, 843, 876, 876, 879, 890, 898, 917, 930, 952, 958, 964, 980, 992, 996, 1002, 1018, 1071, 1075, 1099, 1102, 1104, 1110, 1133, 1144, 1156, 1168, 1174, 1190, 1192, 1208, 1217, 1232, 1260, 1268, 1300, 1307, 1314, 1327, 1330, 1341, 1354, 1375, 1380, 1404, 1406, 1410, 1447, 1458, 1479, 1485, 1493, 1493, 1501, 1504, 1510, 1536, 1581, 1613, 1636, 1697, 1832, 3000, 3049, 3052, 3064, 3081, 3087, 3099, 3129, 3134, 3136, 3154, 3175, 3180, 3203, 3218, 3219, 3259, 3288, 3671
Zero-point energy: 217.6 kcal/mol
Entropy at 298.15 K (vibrations below 60 cm^-1 counted as 60): 658.8 J/(mol K)
Rotational constants (GHz): 0.273, 0.146, 0.099

43
C17H19N3O4
H 4.15 5.58 2.34
H 2.67 -3.71 0.73
H 3.76 3.20 1.70
C 3.28 4.02 1.16
H 2.62 2.72 -0.94
C 3.17 5.25 2.03
H 2.57 5.03 2.92
H -0.77 0.72 0.51
O 1.68 -0.83 -0.98
H 3.88 4.23 0.27
C 1.73 -3.92 0.25
C 1.38 -0.73 0.17
C 1.96 2.53 -0.09
H 1.52 0.30 2.04
O 2.46 1.37 0.55
N -3.55 -0.05 -0.40
H 2.69 6.06 1.48
H -1.37 -1.31 0.25
C -0.49 -3.21 -0.37
H -5.18 -2.09 -2.20
C -2.68 -2.28 -1.05
C -1.54 -2.19 -0.36
N -0.73 -4.37 -1.00
C -4.72 0.62 -0.65
C -5.55 -0.14 -1.43
H -2.87 -3.15 -1.66
H -0.12 1.96 1.60
H -0.07 3.13 -0.55
O 0.93 -1.77 0.94
C -3.66 -1.21 -1.02
C 1.38 0.55 0.99
C 0.24 -5.29 -1.01
N -4.86 -1.31 -1.66
C 0.52 2.22 -0.45
H 0.01 -6.21 -1.53
H -4.90 1.60 -0.26
H 2.22 -5.90 -0.45
H -6.53 0.04 -1.83
H 0.49 1.66 -1.38
C 0.73 -2.97 0.26
C 0.10 1.35 0.73
C 1.48 -5.12 -0.40
O 1.97 3.63 0.77